# Calculated reaction enthalpies from bond strengths (isolated molecules, 298.15 K, bond dissociation enthalpies in kJ/mol, ±2 kJ/mol)

FC(F)C1C=COC=C1 + Cl -> ClC1C=COC=C1 + FCF
Broken: C-C in FC(F)C1C=COC=C1 294.3, Cl-H in Cl 431.1
Formed: C-Cl in ClC1C=COC=C1 256.4, C-H in FCF 425.1
ΔH = 725.4 - 681.5 = 43.9 kJ/mol

N#Cc1ccc(C2C=COC=C2)cc1 + ClCl -> Cl + N#Cc1ccc(C2C=COC=C2)c(Cl)c1
Broken: H-C in N#Cc1ccc(C2C=COC=C2)cc1 473.9, Cl-Cl in ClCl 242.0
Formed: H-Cl in Cl 431.1, C-Cl in N#Cc1ccc(C2C=COC=C2)c(Cl)c1 400.7
ΔH = 715.9 - 831.8 = -115.9 kJ/mol